Effects of one substituent, computed (gas phase, 298.15 K, machine-learned potential, ±0.02 eV)

Bond dissociation enthalpy

| substituent | molecule | product | bond dissociation enthalpy (eV) |
| --- | --- | --- | --- |
| 2-furyl | Cc1ccc(C=C=CCc2ccco2)cc1 | Cc1ccc(C=C=C[CH]c2ccco2)cc1 + [H] | 3.324 |
| formyl | Cc1ccc(C=C=CCC=O)cc1 | Cc1ccc(C=C=C[CH]C=O)cc1 + [H] | 3.493 |
| fluoro | Cc1ccc(C=C=CCF)cc1 | Cc1ccc(C=C=C[CH]F)cc1 + [H] | 3.810 |
| fluoromethyl | Cc1ccc(C=C=CCCF)cc1 | Cc1ccc(C=C=C[CH]CF)cc1 + [H] | 3.816 |
| H | CC=C=Cc1ccc(C)cc1 | [CH2]C=C=Cc1ccc(C)cc1 + [H] | 3.864 |

Proton affinity

| substituent | molecule | product | proton affinity (eV) |
| --- | --- | --- | --- |
| formyl | O=CCNCc1ccccc1 | O=CC[NH2+]Cc1ccccc1 | 9.745 |
| methoxycarbonyl | COC(=O)CNCc1ccccc1 | COC(=O)C[NH2+]Cc1ccccc1 | 9.879 |
| vinyl | C=CCNCc1ccccc1 | C=CC[NH2+]Cc1ccccc1 | 9.921 |
| acetamido | CC(=O)NCNCc1ccccc1 | CC(=O)NC[NH2+]Cc1ccccc1 | 9.998 |
| ethyl | CCCNCc1ccccc1 | CCC[NH2+]Cc1ccccc1 | 10.002 |

| substituent | molecule | product | proton affinity (eV) |
| --- | --- | --- | --- |
| fluoro | CC(=O)CC(=O)Nc1cccc(F)c1 | CC(=O)CC(=[OH+])Nc1cccc(F)c1 | 9.270 |
| bromo | CC(=O)CC(=O)Nc1cccc(Br)c1 | CC(=O)CC(=[OH+])Nc1cccc(Br)c1 | 9.275 |
| ethynyl | C#Cc1cccc(NC(=O)CC(C)=O)c1 | C#Cc1cccc(NC(=[OH+])CC(C)=O)c1 | 9.346 |
| acetyl | CC(=O)CC(=O)Nc1cccc(C(C)=O)c1 | CC(=O)CC(=[OH+])Nc1cccc(C(C)=O)c1 | 9.348 |
| carboxy | CC(=O)CC(=O)Nc1cccc(C(=O)O)c1 | CC(=O)CC(=[OH+])Nc1cccc(C(=O)O)c1 | 9.376 |